Enthalpies of isomers, calculated (isolated molecules, 298.15 K)

C13H17N7O4 (±0.04 eV)

isomer	ΔH relative to the lowest isomer listed (eV)
CC(C)(CCO)c1n[nH]c(C(=O)O/N=C\c2[nH]ncc2C(N)=O)n1	0.000
O=C(NCC(=O)[C@H]1CCC[C@@H](CNc2cnon2)C1)c1nnon1	3.269

C7H7N (±0.016 eV)

isomer	ΔH relative to the lowest isomer listed (eV)
C#C/C=C\CCC#N	0.000
C#C/C=C/C=N/C=C	0.775